## Enthalpies of isomers (calculated, isolated molecules, 298.15 K)

### C11H10N4S (±0.7 kcal/mol)

isomer,ΔH relative to the lowest isomer listed (kcal/mol)
CN(c1ccc2cn[nH]c2n1)c1cccs1,0.0
C#Cc1ccc(CCCc2ncsn2)nn1,46.4

### C15H23N (±0.3 kcal/mol)

isomer,ΔH relative to the lowest isomer listed (kcal/mol)
Cc1ccc([C@@H]2CC[C@@H](N(C)C)CC2)cc1,0.2
Cc1ccc([C@@H]2CC[C@H](N(C)C)CC2)cc1,0.0

### C10H16O (±0.2 kcal/mol)

isomer,ΔH relative to the lowest isomer listed (kcal/mol)
C=CO[C@H](C=C)/C=C\C(C)C,1.0
C=CO[C@H](C=C)/C=C/C(C)C,0.0

### C8H12S (±0.19 kcal/mol)

isomer,ΔH relative to the lowest isomer listed (kcal/mol)
C#CC[C@H]1CC[C@@H](S)C1,0.1
C#CC[C@H]1CC[C@H](S)C1,0.0

### C11H13N5O6S2 (±0.3 kcal/mol)

isomer,ΔH relative to the lowest isomer listed (kcal/mol)
O=S(=O)(c1conn1)[C@H]1C[C@H]2NCC[C@@]21S(=O)(=O)Cc1cnno1,36.7
O=S(=O)(c1conn1)[C@H]1C[C@@H]2NCC[C@@]12S(=O)(=O)Cc1cnno1,30.5
O=S(=O)(c1conn1)[C@H]1C[C@@H]2NCC[C@]12S(=O)(=O)Cc1cnno1,3.6
O=S(=O)(c1conn1)[C@H]1C[C@H]2NCC[C@]21S(=O)(=O)Cc1cnno1,0.0

### C8H16N2S (±0.2 kcal/mol)

isomer,ΔH relative to the lowest isomer listed (kcal/mol)
N[C@]12CCCS[C@@H]1CNCC2,0.0
N[C@]12CCCS[C@H]1CNCC2,0.8

### C5H8ClNO2 (±0.19 kcal/mol)

isomer,ΔH relative to the lowest isomer listed (kcal/mol)
CC(=O)NC/C(O)=C/Cl,0.0
CC(=O)NC/C(O)=C\Cl,0.4

### C7H7F (±0.18 kcal/mol)

isomer,ΔH relative to the lowest isomer listed (kcal/mol)
CC#C/C=C/C=C\F,0.5
CC#C/C=C/C=C/F,0.9
CC#C/C=C\C=C\F,0.4
CC#C/C=C\C=C/F,0.0